Bond lengths and angles of CC(=O)Oc1ccc(C=O)s1, calculated (isolated molecules, atoms numbered as in the SMILES, hydrogens last)

{"bond": "C1-C2", "length_angstrom": 1.496}
{"bond": "C2=O3", "length_angstrom": 1.195}
{"bond": "C2-O4", "length_angstrom": 1.371}
{"bond": "O4-C5", "length_angstrom": 1.367}
{"bond": "C5:C6", "length_angstrom": 1.371}
{"bond": "C6:C7", "length_angstrom": 1.417}
{"bond": "C7:C8", "length_angstrom": 1.371}
{"bond": "C8-C9", "length_angstrom": 1.454}
{"bond": "C9=O10", "length_angstrom": 1.213}
{"bond": "C8:S11", "length_angstrom": 1.721}
{"bond": "S11:C5", "length_angstrom": 1.721}

{"angle": "C1-C2-O3", "value_degrees": 126.8}
{"angle": "C1-C2-O4", "value_degrees": 109.2}
{"angle": "O3-C2-O4", "value_degrees": 124.1}
{"angle": "C2-O4-C5", "value_degrees": 121.5}
{"angle": "O4-C5-C6", "value_degrees": 132.5}
{"angle": "O4-C5-S11", "value_degrees": 113.7}
{"angle": "C6-C5-S11", "value_degrees": 113.9}
{"angle": "C5-C6-C7", "value_degrees": 110.2}
{"angle": "C6-C7-C8", "value_degrees": 113.6}
{"angle": "C7-C8-C9", "value_degrees": 127.0}
{"angle": "C7-C8-S11", "value_degrees": 111.9}
{"angle": "C9-C8-S11", "value_degrees": 121.1}
{"angle": "C8-C9-O10", "value_degrees": 124.4}
{"angle": "C8-S11-C5", "value_degrees": 90.3}